Relaxed molecules, calculated positions (Å). Atoms in no particular order

atom x y z
O1 0.047 0.657 1.921
O2 -1.492 -0.770 1.119
H3 -1.620 1.580 1.103
C4 1.824 2.165 -1.812
H5 -1.671 0.644 -1.125
H6 -0.265 2.616 1.614
C7 -0.077 -2.847 2.657
C8 0.189 -1.535 2.652
C9 -0.172 1.030 -2.610
H10 2.795 2.579 -2.031
H11 -0.950 -3.416 0.793
C12 -1.148 -3.555 1.860
O13 0.999 0.973 -5.049
H14 0.537 -3.465 3.300
C15 1.082 1.576 -2.826
N16 1.649 1.535 -4.181
H17 0.982 -1.135 3.265
C18 0.018 1.660 -0.285
H19 -1.101 -4.620 2.072
H20 1.838 2.655 0.270
H21 -2.544 -2.253 1.829
C22 -0.701 1.075 -1.326
C23 -0.524 -0.555 1.818
O24 -2.457 -3.143 2.188
C25 1.279 2.202 -0.538
C26 -0.539 1.695 1.108
O27 2.735 2.066 -4.356
H28 -0.710 0.584 -3.431

Bonds of each atom but hydrogen, with their lengths:
O1: C23 1.344, C26 1.443
O2: C23 1.213
C4: H10 1.078, C15 1.388, C25 1.386
C7: C8 1.339, C12 1.511, H14 1.083
C8: C7 1.339, H17 1.079, C23 1.471
C9: C15 1.385, C22 1.389, H28 1.078
C12: C7 1.511, H11 1.094, H19 1.087, O24 1.411
O13: N16 1.221
C15: C4 1.388, C9 1.385, N16 1.469
N16: O13 1.221, C15 1.469, O27 1.221
C18: C22 1.394, C25 1.396, C26 1.501
C22: H5 1.080, C9 1.389, C18 1.394
C23: O1 1.344, O2 1.213, C8 1.471
O24: C12 1.411, H21 0.964
C25: C4 1.386, C18 1.396, H20 1.082
C26: O1 1.443, H3 1.087, H6 1.086, C18 1.501
O27: N16 1.221

Double bonds: O2=C23, C7=C8, O13=N16
Aromatic bonds: C4:C15, C4:C25, C9:C15, C9:C22, C18:C22, C18:C25

SMILES: O=C(/C=C\CO)OCc1ccc([N+](=O)[O-])cc1

Atoms in the order of the SMILES: O2, C23, C8, C7, C12, O24, O1, C26, C18, C25, C4, C15, N16, O13, O27, C9, C22


atom x y z
C1 0.079 -0.457 1.045
C2 -0.101 -0.589 -1.441
O3 -1.047 0.461 -4.166
H4 0.752 1.835 5.225
C5 -0.938 0.824 2.836
H6 0.812 0.009 -1.539
H7 -1.179 -2.052 -2.518
B8 -0.347 -0.687 -4.024
H9 0.228 -0.690 -5.881
H10 1.158 -2.496 -3.557
O11 0.322 -1.220 -5.086
C12 -0.038 -1.377 -0.138
C13 -0.242 -1.494 -2.659
C14 0.411 2.349 4.325
C15 1.309 0.112 1.386
H16 1.131 3.136 4.103
O17 -1.244 0.275 -1.456
C18 1.411 1.017 2.432
H19 -1.823 1.095 3.396
H20 2.375 1.445 2.677
C21 -1.041 -0.086 1.786
H22 -0.546 2.815 4.552
H23 2.194 -0.162 0.825
H24 -0.945 -1.981 -0.061
H25 -1.250 0.772 -0.633
C26 0.288 1.389 3.175
H27 0.815 -2.052 -0.195
O28 0.853 -2.408 -2.651
H29 -1.399 0.737 -3.308
H30 -2.003 -0.521 1.547

Bonds of each atom but hydrogen, with their lengths:
C1: C12 1.503, C15 1.397, C21 1.393
C2: H6 1.096, C12 1.524, C13 1.524, O17 1.433
O3: B8 1.352, H29 0.968
C5: H19 1.082, C21 1.393, C26 1.392
B8: O3 1.352, O11 1.364, C13 1.589
O11: B8 1.364, H9 0.960
C12: C1 1.503, C2 1.524, H24 1.092, H27 1.089
C13: C2 1.524, H7 1.100, B8 1.589, O28 1.426
C14: H4 1.091, H16 1.090, H22 1.088, C26 1.503
C15: C1 1.397, C18 1.387, H23 1.083
O17: C2 1.433, H25 0.961
C18: C15 1.387, H20 1.083, C26 1.397
C21: C1 1.393, C5 1.393, H30 1.082
C26: C5 1.392, C14 1.503, C18 1.397
O28: H10 0.960, C13 1.426

Aromatic bonds: C1:C15, C1:C21, C5:C21, C5:C26, C15:C18, C18:C26

SMILES: Cc1ccc(C[C@H](O)[C@H](O)B(O)O)cc1

Atoms in the order of the SMILES: C14, C26, C18, C15, C1, C12, C2, O17, C13, O28, B8, O3, O11, C21, C5


atom x y z
N1 -0.815 -1.462 0.881
C2 0.562 0.036 -0.490
C3 0.177 1.081 0.453
H4 0.314 3.274 2.795
H5 1.745 -1.814 -2.120
H6 -1.340 2.663 2.822
H7 1.637 -0.145 -0.419
H8 0.298 -1.296 -2.993
H9 -1.422 -2.263 0.904
C10 -0.154 1.940 1.234
H11 -0.869 3.879 1.636
H12 -1.154 -0.629 1.330
H13 0.710 -3.004 -2.902
C14 -0.532 2.994 2.171
C15 -0.147 -1.297 -0.307
C16 0.706 -2.074 -2.340
H17 0.380 0.379 -1.509
N18 -0.093 -2.257 -1.143

Bonds of each atom but hydrogen, with their lengths:
N1: H9 1.005, H12 1.005, C15 1.373
C2: C3 1.459, H7 1.092, C15 1.521, H17 1.090
C3: C2 1.459, C10 1.207
C10: C3 1.207, C14 1.460
C14: H4 1.088, H6 1.089, C10 1.460, H11 1.088
C15: N1 1.373, C2 1.521, N18 1.274
C16: H5 1.093, H8 1.095, H13 1.087, N18 1.451
N18: C15 1.274, C16 1.451

Double bond: C15=N18
Triple bond: C3#C10

SMILES: CC#CC/C(N)=N\C

Atoms in the order of the SMILES: C14, C10, C3, C2, C15, N1, N18, C16


atom x y z
H1 0.758 -0.211 -3.140
H2 -0.267 1.439 0.100
C3 0.260 -0.304 -1.046
H4 1.381 0.897 0.351
O5 -0.166 -1.405 1.470
H6 -0.393 -0.004 3.562
N7 -1.512 -1.759 -1.104
H8 0.514 1.353 2.835
N9 -1.942 -2.798 -0.964
H10 -1.213 1.207 2.551
H11 0.259 1.331 -2.444
H12 1.867 0.682 -2.089
C13 -0.050 -0.199 1.463
C14 -0.294 0.636 2.690
C15 0.823 0.419 -2.256
H16 0.794 -1.241 -0.879
N17 -1.171 -0.592 -1.309
C18 0.353 0.547 0.208

Bonds of each atom but hydrogen, with their lengths:
C3: C15 1.518, H16 1.091, N17 1.483, C18 1.518
O5: C13 1.212
N7: N9 1.133, N17 1.233
N9: N7 1.133
C13: O5 1.212, C14 1.504, C18 1.515
C14: H6 1.086, H8 1.090, H10 1.091, C13 1.504
C15: H1 1.087, C3 1.518, H11 1.089, H12 1.089
N17: C3 1.483, N7 1.233
C18: H2 1.092, C3 1.518, H4 1.095, C13 1.515

Double bonds: O5=C13, N7=N9, N7=N17

SMILES: CC(=O)C[C@H](C)N=[N+]=[N-]

Atoms in the order of the SMILES: C14, C13, O5, C18, C3, C15, N17, N7, N9


atom x y z
C1 -1.991 0.981 0.522
F2 -2.694 0.200 -0.314
C3 1.430 -0.470 -0.461
H4 -0.687 -0.529 1.135
O5 0.572 1.694 -1.022
H6 1.355 -1.992 1.015
F7 -2.637 0.981 1.696
C8 0.197 0.412 -0.615
H9 -0.070 1.111 1.401
C10 1.243 -1.907 -0.067
H11 2.016 -2.509 -0.534
H12 1.536 1.668 -1.105
H13 0.257 -2.279 -0.338
H14 -0.429 -0.060 -1.382
F15 -2.038 2.220 0.040
O16 2.523 0.010 -0.668
C17 -0.587 0.463 0.695

Bonds of each atom but hydrogen, with their lengths:
C1: F2 1.343, F7 1.340, F15 1.330, C17 1.506
F2: C1 1.343
C3: C8 1.524, C10 1.502, O16 1.212
O5: C8 1.396, H12 0.968
F7: C1 1.340
C8: C3 1.524, O5 1.396, H14 1.097, C17 1.528
C10: C3 1.502, H6 1.091, H11 1.085, H13 1.088
F15: C1 1.330
O16: C3 1.212
C17: C1 1.506, H4 1.090, C8 1.528, H9 1.089

Double bond: C3=O16

SMILES: CC(=O)[C@H](O)CC(F)(F)F

Atoms in the order of the SMILES: C10, C3, O16, C8, O5, C17, C1, F15, F7, F2


atom x y z
H1 4.529 4.214 0.837
C2 0.205 -1.389 -1.509
H3 -3.107 -4.081 -1.645
C4 0.342 -0.303 -0.570
H5 -4.907 -3.435 0.324
H6 -3.790 -1.274 1.564
O7 1.765 3.792 2.316
C8 2.655 2.421 0.403
C9 -3.455 -1.873 0.738
H10 1.952 4.536 2.891
H11 3.448 2.239 -0.320
H12 -0.745 -3.025 -2.389
C13 -0.813 -2.272 -1.614
H14 -0.448 -0.133 0.148
C15 -2.015 -2.384 -0.832
C16 -3.977 -2.947 0.095
H17 2.221 0.339 -1.279
B18 2.776 3.582 1.426
H19 1.021 -1.503 -2.214
H20 0.781 1.761 1.078
C21 1.585 1.601 0.367
O22 3.857 4.422 1.485
O23 -2.264 -1.514 0.191
C24 1.424 0.507 -0.561
C25 -3.041 -3.281 -0.929

Bonds of each atom but hydrogen, with their lengths:
C2: C4 1.442, C13 1.352, H19 1.084
C4: C2 1.442, H14 1.081, C24 1.352
O7: H10 0.959, B18 1.363
C8: H11 1.088, B18 1.552, C21 1.349
C9: H6 1.074, C16 1.356, O23 1.359
C13: C2 1.352, H12 1.083, C15 1.438
C15: C13 1.438, O23 1.366, C25 1.366
C16: H5 1.075, C9 1.356, C25 1.427
B18: O7 1.363, C8 1.552, O22 1.370
C21: C8 1.349, H20 1.085, C24 1.444
O22: H1 0.956, B18 1.370
O23: C9 1.359, C15 1.366
C24: C4 1.352, H17 1.086, C21 1.444
C25: H3 1.076, C15 1.366, C16 1.427

Double bonds: C2=C13, C4=C24, C8=C21
Aromatic bonds: C9:C16, C9:O23, C15:O23, C15:C25, C16:C25

SMILES: OB(O)/C=C/C=C/C=C\c1ccco1

Atoms in the order of the SMILES: O22, B18, O7, C8, C21, C24, C4, C2, C13, C15, C25, C16, C9, O23